Tautomers, calculated (isolated molecules, 298.15 K, ±0.6 kcal/mol)

tautomer A	tautomer B	ΔH (A to B) (kcal/mol)	ΔG (A to B) (kcal/mol)
OC(=NCC1CC1)c1cccc(S)c1	O=C(NCC1CC1)c1cccc(S)c1	-13.7	-13.7
OC(=NCC1CC1)C1=CC=CC(=S)C1	O=C(NCC1CC1)c1cccc(S)c1	-37.5	-37.8
O=C(NCC1CC1)C1=CC=CC(=S)C1	O=C(NCC1CC1)c1cccc(S)c1	-24.3	-24.3